**Effects of one substituent (computed, isolated molecules, 298.15 K, ±2 kJ/mol)**

**Deprotonation enthalpy**

substituent	molecule	product	deprotonation enthalpy (kJ/mol)
formyl	O=CCC(=O)CC(=O)O	O=CCC(=O)[CH-]C(=O)O	1350.5
hydroxymethyl	O=C(O)CC(=O)CCO	O=C(O)[CH-]C(=O)CCO	1351.4
hydroxy	O=C(O)CC(=O)CO	O=C(O)[CH-]C(=O)CO	1353.8
nitro	O=C(O)CC(=O)C[N+](=O)[O-]	O=C(O)[CH-]C(=O)C[N+](=O)[O-]	1356.3
acetyl	CC(=O)CC(=O)CC(=O)O	CC(=O)CC(=O)[CH-]C(=O)O	1358.8
methylsulfonyl	CS(=O)(=O)CC(=O)CC(=O)O	CS(=O)(=O)CC(=O)[CH-]C(=O)O	1371.1
vinyl	C=CCC(=O)CC(=O)O	C=CCC(=O)[CH-]C(=O)O	1372.4
tert-butyl	CC(C)(C)CC(=O)CC(=O)O	CC(C)(C)CC(=O)[CH-]C(=O)O	1375.8
acetamido	CC(=O)NCC(=O)CC(=O)O	CC(=O)NCC(=O)[CH-]C(=O)O	1376.2
ethyl	CCCC(=O)CC(=O)O	CCCC(=O)[CH-]C(=O)O	1380.7
methoxy	COCC(=O)CC(=O)O	COCC(=O)[CH-]C(=O)O	1381.2
methyl	CCC(=O)CC(=O)O	CCC(=O)[CH-]C(=O)O	1383.6

**Hydrogenation of the C#C bond to C=C with [H][H]**

substituent	molecule	product	reaction enthalpy (kJ/mol)
nitro	NCC#CC[N+](=O)[O-]	NCC=CC[N+](=O)[O-]	-183.2
acetoxy	CC(=O)OCC#CCN	CC(=O)OCC=CCN	-176.2
trifluoromethyl	NCC#CCC(F)(F)F	NCC=CCC(F)(F)F	-173.9
methylthio	CSCC#CCN	CSCC=CCN	-173.5
methoxy	COCC#CCN	COCC=CCN	-171.5
formyl	NCC#CCC=O	NCC=CCC=O	-169.5
dimethylamino	CN(C)CC#CCN	CN(C)CC=CCN	-168.5
benzyl	NCC#CCCc1ccccc1	NCC=CCCc1ccccc1	-165.9
aminomethyl	NCC#CCCN	NCC=CCCN	-163.7
ethyl	CCCC#CCN	CCCC=CCN	-163.6
H	CC#CCN	CC=CCN	-163.6

**Proton affinity**

substituent	molecule	product	proton affinity (kJ/mol)
cyano	N#Cc1cocn1	N#Cc1coc[nH+]1	812.2
trifluoromethyl	FC(F)(F)c1cocn1	FC(F)(F)c1coc[nH+]1	827.3
formyl	O=Cc1cocn1	O=Cc1coc[nH+]1	854.3
carboxy	O=C(O)c1cocn1	O=C(O)c1coc[nH+]1	862.4
carbamoyl	NC(=O)c1cocn1	NC(=O)c1coc[nH+]1	864.0
acetyl	CC(=O)c1cocn1	CC(=O)c1coc[nH+]1	871.7
methylthio	CSc1cocn1	CSc1coc[nH+]1	885.4
acetamido	CC(=O)Nc1cocn1	CC(=O)Nc1coc[nH+]1	894.9
hydroxymethyl	OCc1cocn1	OCc1coc[nH+]1	896.3
ethyl	CCc1cocn1	CCc1coc[nH+]1	896.9
isopropyl	CC(C)c1cocn1	CC(C)c1coc[nH+]1	900.7
aminomethyl	NCc1cocn1	NCc1coc[nH+]1	913.2